# Computed bonds broken and formed (isolated molecules, 298.15 K, bond dissociation enthalpies in kcal/mol, ±0.6 kcal/mol)

OCC1CCN(c2ccccc2)C1 + hydrogen fluoride, F → OCF + c1ccc(N2CCCC2)cc1; broken C-C in OCC1CCN(c2ccccc2)C1 85.6, F-H in hydrogen fluoride, F 136.3; formed C-F in OCF 116.6, C-H in c1ccc(N2CCCC2)cc1 98.2; ΔH 221.9 - 214.8 = 7.1 kcal/mol

OCN1CCC(c2ccccc2)C1 + bromine, BrBr → OCBr + BrN1CCC(c2ccccc2)C1; broken C-N in OCN1CCC(c2ccccc2)C1 79.3, Br-Br in bromine, BrBr 46.0; formed C-Br in OCBr 68.7, N-Br in BrN1CCC(c2ccccc2)C1 45.3; ΔH 125.3 - 114.0 = 11.3 kcal/mol